## Calculated reaction thermochemistry (gas phase, 298.15 K, from a machine-learned potential, ±3 kJ/mol)

reaction	type	reaction enthalpy (kJ/mol)	Gibbs energy of reaction (kJ/mol)
CS(=O)(=O)C1CC(C(=O)O)CCC1=O + ClCl → O=C(O)C1CCC(=O)C(S(=O)(=O)CCl)C1 + Cl	chlorination of a saturated carbon	-90	-86
CS(=O)(=O)C1CC(C(=O)O)CCC1=O + CO → COC(=O)C1CCC(=O)C(S(C)(=O)=O)C1 + O	esterification with methanol	-22	-16
CS(=O)(=O)C1CC(C(=O)O)CCC1=O + CN → CN=C1CCC(C(=O)O)CC1S(C)(=O)=O + O	imine formation with methylamine	5	11
CS(=O)(=O)C1CC(C(=O)O)CCC1=O + NO → CS(=O)(=O)C1CC(C(=O)O)CCC1=NO + O	oxime formation	-35	-28
CS(=O)(=O)C1CC(C(=O)O)CCC1=O + CO → COC1(O)CCC(C(=O)O)CC1S(C)(=O)=O	addition of methanol to the carbonyl group	-58	2
CS(=O)(=O)C1CC(C(=O)O)CCC1=O + C#N → CS(=O)(=O)C1CC(C(=O)O)CCC1(O)C#N	addition of hydrogen cyanide to the carbonyl group	-60	-8
CS(=O)(=O)C1CC(C(=O)O)CCC1=O + C → CC1CCC(=O)C(S(C)(=O)=O)C1 + O=CO	exchange of groups with methane	33	25
CS(=O)(=O)C1CC(C(=O)O)CCC1=O → CS(=O)(=O)C1CCCCC1=O + O=C=O	loss of carbon dioxide	-26	-71
CS(=O)(=O)C1CC(C2CC2)CCC1=O + O → CS(=O)(=O)C1CC(C2CC2)CCC1(O)O	hydration of the carbonyl group	-45	8
CS(=O)(=O)C1CC(C2CC2)CCC1=O + [H][H] → CS(=O)(=O)C1CC(C2CC2)CCC1O	hydrogenation of the C=O bond	-82	-44
CS(=O)(=O)C1CC(C2CC2)CCC1=O + [H][H] → CC(C)C1CCC(=O)C(S(C)(=O)=O)C1	opening of the three-membered ring with hydrogen	-157	-124
CS(=O)(=O)C1CC(C2CC2)CCC1=O + ClCl → CS(=O)(=O)C1CC(Cl)(C2CC2)CCC1=O + Cl	chlorination of a saturated carbon	-135	-131
CS(=O)(=O)C1CC(C2CC2)CCC1=O + CO → COC1(O)CCC(C2CC2)CC1S(C)(=O)=O	addition of methanol to the carbonyl group	-66	-9
CS(=O)(=O)C1CC(C2CC2)CCC1=O + C#N → CS(=O)(=O)C1CC(C2CC2)CCC1(O)C#N	addition of hydrogen cyanide to the carbonyl group	-58	-7
CS(=O)(=O)C1CC(C2CC2)CCC1=O + ClCl → CS(=O)(=O)C1CC(C2CC2)CC(Cl)C1=O + Cl	chlorination of a saturated carbon	-118	-116
CS(=O)(=O)C1CC(C2CC2)CCC1=O + NO → CS(=O)(=O)C1CC(C2CC2)CCC1=NO + O	oxime formation	-51	-44
CS(=O)(=O)C1CC(C=O)CCC1=O + NO → CS(=O)(=O)C1CC(C=O)CCC1=NO + O	oxime formation	-52	-45
CS(=O)(=O)C1CC(C=O)CCC1=O + NO → CS(=O)(=O)C1CC(C=NO)CCC1=O + O	oxime formation	-55	-48
CS(=O)(=O)C1CC(C=O)CCC1=O + CO → COC(O)C1CCC(=O)C(S(C)(=O)=O)C1	addition of methanol to the carbonyl group	-51	3
CS(=O)(=O)C1CC(C=O)CCC1=O + CO → COC1(O)CCC(C=O)CC1S(C)(=O)=O	addition of methanol to the carbonyl group	-56	2
CS(=O)(=O)C1CC(C=O)CCC1=O + ClCl → CS(=O)(=O)C1CC(C=O)CC(Cl)C1=O + Cl	chlorination of a saturated carbon	-104	-99
CS(=O)(=O)C1CC(C=O)CCC1=O + O → CS(=O)(=O)C1CC(C(O)O)CCC1=O	hydration of the carbonyl group	-34	15
CS(=O)(=O)C1CC(C=O)CCC1=O + [H][H] → CS(=O)(=O)C1CC(CO)CCC1=O	hydrogenation of the C=O bond	-75	-38
CS(=O)(=O)C1CC(C=O)CCC1=O + ClCl → O=CC1CCC(=O)C(S(=O)(=O)CCl)C1 + Cl	chlorination of a saturated carbon	-86	-83
CS(=O)(=O)C1CC(CN)CCC1=O + C#N → CS(=O)(=O)C1CC(CN)CCC1(O)C#N	addition of hydrogen cyanide to the carbonyl group	-56	-5
CS(=O)(=O)C1CC(CN)CCC1=O + O → CS(=O)(=O)C1CC(CN)CCC1(O)O	hydration of the carbonyl group	-43	9
CS(=O)(=O)C1CC(CN)CCC1=O + ClCl → CS(=O)(=O)C1C(=O)CCC(CN)C1Cl + Cl	chlorination of a saturated carbon	-122	-119
CS(=O)(=O)C1CC(CN)CCC1=O + C → CC1CCC(=O)C(S(C)(=O)=O)C1 + CN	exchange of groups with methane	19	11
CS(=O)(=O)C1CC(CN)CCC1=O + CO → COC1(O)CCC(CN)CC1S(C)(=O)=O	addition of methanol to the carbonyl group	-58	1
CS(=O)(=O)C1CC(CN)CCC1=O + [H][H] → CS(=O)(=O)C1CC(CN)CCC1O	hydrogenation of the C=O bond	-76	-37
CS(=O)(=O)C1CC(CN)CCC1=O + ClCl → CS(=O)(=O)C1CC(CN)C(Cl)CC1=O + Cl	chlorination of a saturated carbon	-134	-130
CS(=O)(=O)C1CC(CN)CCC1=O + CN → CN=C1CCC(CN)CC1S(C)(=O)=O + O	imine formation with methylamine	-10	-5
CS(=O)(=O)C1CC(Cl)CCC1=O + O → CS(=O)(=O)C1CC(Cl)CCC1(O)O	hydration of the carbonyl group	-51	2
CS(=O)(=O)C1CC(Cl)CCC1=O → CS(=O)(=O)C1CC=CCC1=O + Cl	loss of hydrogen chloride	67	20
CS(=O)(=O)C1CC(Cl)CCC1=O + [H][H] → CS(=O)(=O)C1CC(Cl)CCC1O	hydrogenation of the C=O bond	-81	-41
CS(=O)(=O)C1CC(Cl)CCC1=O + CN → CN=C1CCC(Cl)CC1S(C)(=O)=O + O	imine formation with methylamine	-4	1
CS(=O)(=O)C1CC(Cl)CCC1=O + C#N → CS(=O)(=O)C1CC(Cl)CCC1(O)C#N	addition of hydrogen cyanide to the carbonyl group	-61	-9
CS(=O)(=O)C1CC(Cl)CCC1=O + CO → COC1(O)CCC(Cl)CC1S(C)(=O)=O	addition of methanol to the carbonyl group	-59	-1
CS(=O)(=O)C1CC(Cl)CCC1=O + ClCl → CS(=O)(=O)C1CC(Cl)CC(Cl)C1=O + Cl	chlorination of a saturated carbon	-109	-106
CS(=O)(=O)C1CC(Cl)CCC1=O → CS(=O)(=O)C1C=CCCC1=O + Cl	loss of hydrogen chloride	60	13
CS(=O)(=O)C1CC(N)CCC1=O + C#N → CS(=O)(=O)C1CC(N)CCC1(O)C#N	addition of hydrogen cyanide to the carbonyl group	-55	-4
CS(=O)(=O)C1CC(N)CCC1=O + ClCl → CS(=O)(=O)C1C(=O)CCC(N)C1Cl + Cl	chlorination of a saturated carbon	-120	-117
CS(=O)(=O)C1CC(N)CCC1=O + NO → CS(=O)(=O)C1CC(N)CCC1=NO + O	oxime formation	-49	-42
CS(=O)(=O)C1CC(N)CCC1=O + O → CS(=O)(=O)C1CC(N)CCC1(O)O	hydration of the carbonyl group	-44	8
CS(=O)(=O)C1CC(N)CCC1=O + CO → COC1(O)CCC(N)CC1S(C)(=O)=O	addition of methanol to the carbonyl group	-52	6
CS(=O)(=O)C1CC(N)CCC1=O + [H][H] → CS(=O)(=O)C1CC(N)CCC1O	hydrogenation of the C=O bond	-77	-37
CS(=O)(=O)C1CC(N)CCC1=O + CN → CN=C1CCC(N)CC1S(C)(=O)=O + O	imine formation with methylamine	-10	-5
CS(=O)(=O)C1CC(N)CCC1=O + ClCl → CS(=O)(=O)C1CC(N)CC(Cl)C1=O + Cl	chlorination of a saturated carbon	-106	-103